**Computed geometry (isolated molecules, Å, at the energy minimum)**

C#CCCC(=O)O[C@H](C)CB(O)O, C8H13BO4

26
C#CCCC(=O)O[C@H](C)CB(O)O C8H13BO4
C 0.6418 -1.3960 -1.0311
C 2.1046 -1.4963 -0.6862
H -1.9876 1.8703 3.4746
O -2.4276 1.2120 2.9318
O -0.0670 -0.8564 -0.0264
H -2.7202 0.7872 -1.2985
H -1.2248 1.4793 -0.6570
C -2.1262 -0.4888 1.0948
H 2.4938 -2.3887 -1.1704
H 3.9333 -0.4287 -1.0719
C 2.4717 0.9667 -0.5397
H -3.2012 -0.3548 0.9630
C -1.6577 0.6044 -1.1418
O 0.1711 -1.7288 -2.0887
H -1.1854 0.4651 -2.1109
B -1.5717 0.6710 2.0187
C -1.4856 -0.6259 -0.2747
C 2.1329 1.9702 0.0359
O -0.2954 1.1459 1.9797
H -1.8591 -1.5029 -0.8003
H -2.0079 -1.4326 1.6358
H 2.2324 -1.5783 0.3908
H 1.8294 2.8491 0.5494
C 2.8648 -0.2696 -1.2138
H 0.2495 0.6997 1.3231
H 2.6919 -0.1731 -2.2862

Rotational constants (GHz): 1.135, 0.550, 0.433

CS[C@@H]1C=C[C@@H](c2ccc(C(F)(F)F)cc2)C=C1, C14H13F3S

31
CS[C@@H]1C=C[C@@H](c2ccc(C(F)(F)F)cc2)C=C1 C14H13F3S
C 0.4406 -0.0915 2.2653
H -2.2202 0.8759 0.1166
H -0.7698 0.1365 -3.6868
H -0.1793 -0.8411 2.7399
H 0.4676 -1.9437 -3.0040
C 2.0269 1.8414 1.0542
C 0.3309 0.1258 0.8953
H -3.7827 -3.1849 -2.9415
H 1.4106 0.4793 4.0971
C -0.1161 -1.3545 -2.3084
H 2.6417 2.5971 0.5875
H -3.5265 -1.9089 -1.7357
C 1.3344 0.6480 3.0329
H 1.0489 1.2737 -0.7662
C -3.0447 -2.5257 -2.4911
C 1.1328 1.0993 0.2984
H 0.8808 -2.1188 -0.6335
F 4.3052 1.7477 3.2947
C 2.1242 1.6144 2.4245
C -0.6429 -0.6694 0.0431
H -1.1548 -1.3688 0.7140
F 3.3598 3.5939 2.7276
F 2.7169 2.5511 4.5008
C -1.8835 0.3473 -1.8807
H -2.2577 -3.1240 -2.0372
C -1.1846 -0.4942 -2.8964
C 0.1025 -1.4583 -0.9967
C 3.1231 2.3805 3.2377
H -2.6275 1.0384 -2.2558
S -2.3914 -1.5131 -3.8270
C -1.6652 0.2467 -0.5689

Rotational constants (GHz): 1.389, 0.131, 0.129

C=CC[C@H](CC=O)CCC(C)=O, C10H16O2

28
C=CC[C@H](CC=O)CCC(C)=O C10H16O2
H -0.1735 0.8916 -0.1538
C -1.3793 -0.8530 -0.4942
H -4.2102 0.2313 -2.2231
C -3.3691 -0.3872 -1.9462
H 0.0838 -0.9936 2.0039
H -0.5803 0.5897 -2.6038
C 1.4072 0.6700 2.0923
O 1.7917 1.5462 1.3490
H 1.3502 2.0400 -1.7188
O 2.4214 0.8503 -2.9300
C 0.2821 0.1407 -2.1013
H 0.5177 -0.7999 -2.6023
C 1.2486 0.8987 3.5733
C -0.0564 -0.0883 -0.6277
C 1.0873 -0.8279 0.0713
C 1.0554 -0.7149 1.5863
C 1.4404 1.0830 -2.2648
H -1.5199 -1.1407 0.5513
H 1.0555 -1.8810 -0.2195
H 2.0436 -0.4341 -0.2760
H 1.7097 1.8397 3.8559
H -3.2073 -1.2927 -2.5166
H 1.6834 0.0771 4.1413
H -1.3185 -1.7784 -1.0733
H 0.1851 0.9308 3.8152
H 1.7716 -1.4055 2.0414
H -2.7559 0.8634 -0.3916
C -2.5642 -0.0552 -0.9381

Rotational constants (GHz): 0.955, 0.593, 0.416

c1ccc2c(c1)ncc1ccncc12, C12H8N2

22
c1ccc2c(c1)ncc1ccncc12 C12H8N2
H 3.4416 1.3234 0.0478
N -2.9831 -1.4130 -0.2195
C 0.1358 0.5813 0.3584
C 1.1142 -1.4309 -1.2735
C -2.1562 -0.4776 0.2090
C -0.7820 -0.4306 -0.1078
C 2.0321 2.4722 1.1981
C -1.1582 -2.4424 -1.3895
C 1.4831 0.4790 -0.0494
H -2.5958 0.2830 0.8407
H 1.4995 -2.2189 -1.9129
H 2.7554 3.2041 1.5275
N 1.9554 -0.5340 -0.8676
C -2.4788 -2.3847 -1.0116
C -0.2382 1.6514 1.1942
H -1.2636 1.7503 1.5191
C 2.4200 1.4360 0.3806
H -0.7981 -3.2394 -2.0257
H 0.3897 3.3930 2.2490
H -3.1847 -3.1342 -1.3416
C -0.2809 -1.4470 -0.9318
C 0.6929 2.5789 1.6065

Rotational constants (GHz): 1.658, 0.564, 0.421

O/N=C/OB(O)c1cccs1, C5H6BNO3S

17
O/N=C/OB(O)c1cccs1 C5H6BNO3S
C 0.9252 -1.3144 -1.3366
O -0.8249 0.9412 -0.4131
H 3.0181 -3.6379 -0.1333
H -0.7764 1.1778 2.0600
C 1.8188 -2.3991 -1.5019
H -2.8156 3.7060 1.9388
O -2.7413 3.4707 1.0121
H 2.0791 -2.8372 -2.4527
B -0.1214 0.1952 0.5414
C -1.6337 1.9719 -0.1416
O -0.1879 0.4335 1.8638
S 1.7083 -1.9328 1.0052
H 0.4161 -0.8174 -2.1487
C 0.7564 -0.9375 -0.0222
N -1.8554 2.3821 1.0434
C 2.3208 -2.8350 -0.3037
H -2.0862 2.4331 -1.0110

Rotational constants (GHz): 3.224, 0.432, 0.381

O/N=C\OB(O)c1cccs1, C5H6BNO3S

17
O/N=C\OB(O)c1cccs1 C5H6BNO3S
C -2.1220 0.1074 0.4777
B 0.4684 -0.1987 0.2912
C 2.8708 0.1064 -0.1864
O 1.5627 0.2943 -0.4172
H 3.3292 -2.8262 0.0205
C -0.8947 0.4310 -0.0571
C -2.7542 1.7774 -0.9860
O 0.5469 -1.1335 1.2592
H 1.3686 -1.6373 1.2148
H -2.2366 -0.6614 1.2269
H -3.3450 2.4819 -1.5471
C -3.1874 0.8754 -0.0497
H 3.4633 1.0095 -0.1958
S -1.0682 1.6885 -1.2158
H -4.2203 0.7703 0.2434
O 2.6933 -2.1110 -0.0549
N 3.5253 -0.9738 -0.0236

Rotational constants (GHz): 2.620, 0.513, 0.444